Computed bond dissociation enthalpies (isolated molecules, 298.15 K, ±0.6 kcal/mol)

C[Si](C)(C)c1cccc(CCC(=O)O)c1:

bond: radicals formed; bond dissociation enthalpy (kcal/mol)
C-C: [CH2]c1cccc([Si](C)(C)C)c1 + [CH2]C(=O)O; 74.6
C-H: C[Si](C)(C)c1cccc([CH]CC(=O)O)c1 + hydrogen atom, [H]; 89.1
C-Si: methyl radical, [CH3] + C[Si](C)c1cccc(CCC(=O)O)c1; 91.5
C-C: [CH2]Cc1cccc([Si](C)(C)C)c1 + O=[C]O; 93.9
C-H: C[Si](C)(C)c1cccc(C[CH]C(=O)O)c1 + hydrogen atom, [H]; 94.2
C-H: [CH2][Si](C)(C)c1cccc(CCC(=O)O)c1 + hydrogen atom, [H]; 101.5
C-C: C[Si](C)(C)c1c[c]ccc1 + [CH2]CC(=O)O; 102.9
C-Si: C[Si](C)C + O=C(O)CCc1c[c]ccc1; 103.3
C-O: C[Si](C)(C)c1cccc(CC[C]=O)c1 + hydroxyl radical, [OH]; 109.6
O-H: C[Si](C)(C)c1cccc(CCC([O])=O)c1 + hydrogen atom, [H]; 109.6
C-H: C[Si](C)(C)c1[c]c(CCC(=O)O)ccc1 + hydrogen atom, [H]; 110.8
C-H: C[Si](C)(C)c1[c]ccc(CCC(=O)O)c1 + hydrogen atom, [H]; 111.1
C-H: C[Si](C)(C)c1c[c]cc(CCC(=O)O)c1 + hydrogen atom, [H]; 112.0
C-H: C[Si](C)(C)c1cc[c]c(CCC(=O)O)c1 + hydrogen atom, [H]; 112.0

CC(=O)CC(=O)Nc1cccc(C(N)=O)c1:

C-C: acetyl radical, C[C]=O + [CH2]C(=O)Nc1cccc(C(N)=O)c1; 81.2
C-C: [CH2]C(C)=O + NC(=O)c1cccc(N[C]=O)c1; 83.8
C-C: methyl radical, [CH3] + NC(=O)c1cccc(NC(=O)C[C]=O)c1; 86.9
C-N: CC(=O)C[C]=O + [NH]c1cccc(C(N)=O)c1; 87.5
C-H: CC(=O)[CH]C(=O)Nc1cccc(C(N)=O)c1 + hydrogen atom, [H]; 90.5
C-H: [CH2]C(=O)CC(=O)Nc1cccc(C(N)=O)c1 + hydrogen atom, [H]; 96.2
N-H: CC(=O)CC(=O)[N]c1cccc(C(N)=O)c1 + hydrogen atom, [H]; 96.7
C-N: CC(=O)CC(=O)Nc1cccc([C]=O)c1 + amino radical, [NH2]; 98.8
C-C: CC(=O)CC(=O)Nc1c[c]ccc1 + N[C]=O; 101.3
C-H: CC(=O)CC(=O)Nc1[c]c(C(N)=O)ccc1 + hydrogen atom, [H]; 110.3
N-H: CC(=O)CC(=O)Nc1cccc(C([NH])=O)c1 + hydrogen atom, [H]; 111.1
C-H: CC(=O)CC(=O)Nc1cc[c]c(C(N)=O)c1 + hydrogen atom, [H]; 112.1
C-H: CC(=O)CC(=O)Nc1c[c]cc(C(N)=O)c1 + hydrogen atom, [H]; 112.9
C-H: CC(=O)CC(=O)Nc1[c]ccc(C(N)=O)c1 + hydrogen atom, [H]; 113.7
C-N: CC(=O)CC([NH])=O + NC(=O)c1c[c]ccc1; 113.9

CC(C)(C)C(C#N)NC(=O)c1ccccc1:

C-C: tert-butyl radical, C[C](C)C + N#C[CH]NC(=O)c1ccccc1; 74.1
C-N: CC(C)(C)[CH]C#N + [NH]C(=O)c1ccccc1; 85.5
C-C: methyl radical, [CH3] + C[C](C)C(C#N)NC(=O)c1ccccc1; 89.3
C-H: CC(C)(C)[C](C#N)NC(=O)c1ccccc1 + hydrogen atom, [H]; 89.9
C-N: CC(C)(C)C([NH])C#N + O=[C]c1ccccc1; 96.7
C-H: [CH2]C(C)(C)C(C#N)NC(=O)c1ccccc1 + hydrogen atom, [H]; 102.1
C-C: CC(C)(C)C(C#N)N[C]=O + phenyl radical, [c]1ccccc1; 102.4
N-H: CC(C)(C)C(C#N)[N]C(=O)c1ccccc1 + hydrogen atom, [H]; 107.6
C-H: CC(C)(C)C(C#N)NC(=O)c1[c]cccc1 + hydrogen atom, [H]; 110.7
C-C: CC(C)(C)[CH]NC(=O)c1ccccc1 + [C]#N; 112.5
C-H: CC(C)(C)C(C#N)NC(=O)c1c[c]ccc1 + hydrogen atom, [H]; 113.0
C-H: CC(C)(C)C(C#N)NC(=O)c1cc[c]cc1 + hydrogen atom, [H]; 113.0

c1cc(C2CC2)c(C2CC2)cn1:

C-H: c1cc(C2CC2)c([C]2CC2)cn1 + hydrogen atom, [H]; 97.5
C-H: c1cc([C]2CC2)c(C2CC2)cn1 + hydrogen atom, [H]; 97.9
C-H: [c]1nccc(C2CC2)c1C1CC1 + hydrogen atom, [H]; 106.4
C-H: [c]1cc(C2CC2)c(C2CC2)cn1 + hydrogen atom, [H]; 107.4
C-H: [CH]1CC1c1cnccc1C1CC1 + hydrogen atom, [H]; 108.8
C-H: [CH]1CC1c1ccncc1C1CC1 + hydrogen atom, [H]; 108.9
C-C: [c]1ccncc1C1CC1 + [CH]1CC1; 111.1
C-C: [c]1cnccc1C1CC1 + [CH]1CC1; 111.4
C-H: [c]1cncc(C2CC2)c1C1CC1 + hydrogen atom, [H]; 112.1

COC(C)=NCc1cccs1:

C-N: COC(C)=[N] + [CH2]c1cccs1; 64.8
C-O: methyl radical, [CH3] + CC([O])=NCc1cccs1; 72.9
C-H: COC(C)=N[CH]c1cccs1 + hydrogen atom, [H]; 76.6
C-C: CO[C]=NCc1cccs1 + methyl radical, [CH3]; 95.5
C-H: [CH2]C(=NCc1cccs1)OC + hydrogen atom, [H]; 96.1
C-C: [CH2]N=C(C)OC + [c]1cccs1; 96.5
C-O: methoxy radical, C[O] + C[C]=NCc1cccs1; 96.7
C-H: [CH2]OC(C)=NCc1cccs1 + hydrogen atom, [H]; 99.2
C-H: COC(C)=NCc1c[c]cs1 + hydrogen atom, [H]; 115.2
C-H: COC(C)=NCc1[c]ccs1 + hydrogen atom, [H]; 115.2
C-H: COC(C)=NCc1cc[c]s1 + hydrogen atom, [H]; 117.5

NCC1CCOC1=O:

C-C: [CH2]N + O=C1[CH]CCO1; 79.5
C-N: amino radical, [NH2] + [CH2]C1CCOC1=O; 87.8
C-H: N[CH]C1CCOC1=O + hydrogen atom, [H]; 91.6
C-H: NC[C]1CCOC1=O + hydrogen atom, [H]; 93.8
C-H: NCC1C[CH]OC1=O + hydrogen atom, [H]; 97.3
C-H: NCC1[CH]COC1=O + hydrogen atom, [H]; 99.9
N-H: [NH]CC1CCOC1=O + hydrogen atom, [H]; 100.9

C=C(C)C(N)C(=O)NCc1ccc(OC)cc1:

C-O: C=C(C)C(N)C(=O)NCc1ccc([O])cc1 + methyl radical, [CH3]; 64.0
C-C: C=C(C)[CH]N + COc1ccc(CN[C]=O)cc1; 70.2
C-N: C=C(C)[CH]C(=O)NCc1ccc(OC)cc1 + amino radical, [NH2]; 75.7
C-H: C=C(C)[C](N)C(=O)NCc1ccc(OC)cc1 + hydrogen atom, [H]; 77.2
C-H: C=C(C)C(N)C(=O)N[CH]c1ccc(OC)cc1 + hydrogen atom, [H]; 83.1
C-N: C=C(C)C(N)C([NH])=O + [CH2]c1ccc(OC)cc1; 86.2
C-C: C=[C]C + COc1ccc(CNC(=O)[CH]N)cc1; 86.5
C-H: [CH2]C(=C)C(N)C(=O)NCc1ccc(OC)cc1 + hydrogen atom, [H]; 89.1
C-C: [CH2]NC(=O)C(N)C(=C)C + COc1cc[c]cc1; 97.0
C-H: [CH2]Oc1ccc(CNC(=O)C(N)C(=C)C)cc1 + hydrogen atom, [H]; 97.4
C-N: C=C(C)C(N)[C]=O + COc1ccc(C[NH])cc1; 100.1
N-H: C=C(C)C([NH])C(=O)NCc1ccc(OC)cc1 + hydrogen atom, [H]; 101.1
C-O: C=C(C)C(N)C(=O)NCc1cc[c]cc1 + methoxy radical, C[O]; 101.7
C-C: C=[C]C(N)C(=O)NCc1ccc(OC)cc1 + methyl radical, [CH3]; 102.1
N-H: C=C(C)C(N)C(=O)[N]Cc1ccc(OC)cc1 + hydrogen atom, [H]; 109.9
C-H: [CH]=C(C)C(N)C(=O)NCc1ccc(OC)cc1 + hydrogen atom, [H]; 112.0
C-H: C=C(C)C(N)C(=O)NCc1c[c]c(OC)cc1 + hydrogen atom, [H]; 112.3
C-H: C=C(C)C(N)C(=O)NCc1[c]cc(OC)cc1 + hydrogen atom, [H]; 112.3

C=Cc1cccc(C)c1:

C-H: [CH2]c1cccc(C=C)c1 + hydrogen atom, [H]; 89.5
C-H: C=[C]c1cccc(C)c1 + hydrogen atom, [H]; 103.1
C-C: C=Cc1c[c]ccc1 + methyl radical, [CH3]; 103.1
C-H: [CH]=Cc1cccc(C)c1 + hydrogen atom, [H]; 110.9
C-H: C=Cc1[c]c(C)ccc1 + hydrogen atom, [H]; 112.0
C-H: C=Cc1c[c]cc(C)c1 + hydrogen atom, [H]; 112.4
C-H: C=Cc1[c]ccc(C)c1 + hydrogen atom, [H]; 112.4
C-H: C=Cc1cc[c]c(C)c1 + hydrogen atom, [H]; 112.8
C-C: vinyl radical, [CH]=C + Cc1c[c]ccc1; 115.6